Calculated positions (Å) and forces (eV/Å, ±0.009), a distorted molecule. Atoms in the order of the SMILES, hydrogens last

# FC/C=C/C=C\C=C/CCl

Energy above the relaxed shape: 3.64 eV

20
positions, forces
F 4.80 1.41 0.47 -1.02 -2.73 -1.53
C 4.05 0.12 0.19 -2.67 6.10 6.59
C 2.69 0.37 0.97 -1.34 -1.43 0.31
C 1.42 0.07 0.39 5.60 1.97 2.05
C 0.20 0.27 1.03 -0.92 -1.27 -0.67
C -1.00 0.00 0.42 -0.09 2.28 6.00
C -1.35 -0.24 -0.90 11.14 0.69 3.66
C -2.48 -0.33 -1.30 -8.77 -2.06 -8.68
C -3.82 -0.10 -0.70 1.00 2.72 -1.33
Cl -4.68 -1.50 -0.62 -2.11 -3.77 0.28
H 4.51 -0.62 0.68 2.43 -2.47 1.77
H 3.79 -0.16 -0.71 -0.48 -0.41 -5.73
H 2.78 0.55 2.11 -0.11 -0.08 -2.17
H 1.53 -0.10 -0.61 -0.38 -0.69 -2.46
H 0.37 0.47 2.09 -0.99 0.13 0.04
H -1.78 0.16 1.20 0.00 -0.35 -1.03
H -0.36 -0.34 -1.41 -1.40 -0.42 -0.99
H -2.44 -0.72 -2.43 -1.08 1.08 2.12
H -4.49 0.57 -1.33 1.42 -0.20 0.92
H -3.67 0.24 0.29 -0.22 0.92 0.86